## Geometry (calculated, gas phase, Å, at the energy minimum)

### C=C(/C=C/[N+](=O)[O-])Cc1ccccc1, C11H11NO2

25
C=C(/C=C/[N+](=O)[O-])Cc1ccccc1
H -3.8402 -0.8449 -1.9166
O 0.2380 4.0760 0.2293
N 0.6139 3.2773 1.0799
C -2.4533 -1.3566 -0.3576
H -2.0896 0.0927 -3.3952
H 1.7207 -1.8448 -0.4601
C -0.1319 -0.8229 -0.7753
C -1.8242 -0.3152 -2.4303
O 0.8174 3.5483 2.2548
H 2.1299 -0.9250 3.0387
H -3.2126 -1.7641 0.2948
C -0.4956 -0.3078 -2.0176
C 1.5380 -0.4002 1.0784
C 0.8251 1.9176 0.6159
H 2.1936 -2.2831 1.7833
C 1.3194 -0.8366 -0.3453
C -2.8070 -0.8409 -1.6004
H 1.4594 1.2743 2.4808
C -1.1253 -1.3462 0.0516
H -0.8576 -1.7413 1.0231
H 1.8931 -0.1920 -1.0151
C 1.2730 0.9824 1.4552
H 0.5719 1.7988 -0.4234
C 1.9776 -1.2505 2.0189
H 0.2665 0.1046 -2.6675

Rotational constants (GHz): 0.918, 0.460, 0.357

### C=C(/C=C\[N+](=O)[O-])Cc1ccccc1, C11H11NO2

25
C=C(/C=C\[N+](=O)[O-])Cc1ccccc1
C 0.2837 0.0724 1.8380
C 1.6591 0.6362 -0.0467
H 3.4559 -1.0398 2.2867
H -0.9802 -0.9093 -2.7626
O -1.6523 -2.5701 1.0928
C 2.7492 0.0290 0.5619
H 1.7707 1.0916 -1.0230
N -1.9958 -1.6243 0.3964
H -0.8347 2.6812 -2.4222
O -2.6896 -0.6890 0.7758
H -1.5561 -2.6831 -1.3539
H -1.1282 1.2370 -3.5390
C 1.3743 -0.5403 2.4497
H -0.5563 2.4094 -0.1836
H 3.7071 0.0164 0.0608
C -1.0234 0.8039 -1.4688
C -1.5744 -1.6695 -0.9901
H -1.6444 1.2358 0.5396
C -0.7612 1.3421 -0.0851
C 0.4140 0.6656 0.5852
H -0.6784 0.0790 2.3338
H 1.2537 -1.0029 3.4189
C -0.9879 1.6176 -2.5364
C -1.2134 -0.6256 -1.7426
C 2.6088 -0.5633 1.8142

Rotational constants (GHz): 0.912, 0.647, 0.459

### C=C(/C=C\[N+](=O)[O-])c1ccc(C(F)(F)F)cc1, C11H8F3NO2

25
C=C(/C=C\[N+](=O)[O-])c1ccc(C(F)(F)F)cc1
C -1.2443 -1.6166 -2.3881
H 0.7538 -0.2485 2.7700
N -2.0887 1.8733 0.0434
C -2.6854 -0.2852 -0.9836
F 4.0470 -0.8269 2.0107
C 1.0615 -0.2010 -1.0776
H -3.5177 -0.9219 -1.2577
C 2.1746 0.0529 -0.2928
H -4.0415 1.0940 -0.0855
C -3.0317 0.8455 -0.3658
C 2.0614 0.0329 1.0943
H -2.1072 -1.8704 -2.9878
C -1.3523 -0.7969 -1.3305
C -0.1739 -0.4812 -0.4895
O -1.1699 2.1568 -0.7094
C 0.8396 -0.2405 1.6938
H 1.1385 -0.1499 -2.1543
H -1.2233 -0.7052 1.3733
F 4.0529 1.2393 1.4188
C 3.2819 0.2733 1.9308
C -0.2729 -0.4942 0.9019
H 3.1236 0.2863 -0.7534
O -2.3101 2.3995 1.1272
F 2.9760 0.6256 3.1820
H -0.2919 -2.0409 -2.6703

Rotational constants (GHz): 0.882, 0.272, 0.236